Bond dissociation enthalpies (computed, isolated molecules, 298.15 K, some bonds left out, from a machine-learned potential, ±0.6 kcal/mol):

**CC(C)(COCCC(=O)c1ccc[nH]1)C1CCCC1(Cl)CF**

| bond | radicals formed | bond dissociation enthalpy (kcal/mol) |
| --- | --- | --- |
| C-C | C[C](C)COCCC(=O)c1ccc[nH]1 + FCC1(Cl)[CH]CCC1 | 79.5 |
| C-Cl | CC(C)(COCCC(=O)c1ccc[nH]1)C1CCC[C]1CF + [Cl] (chlorine atom) | 80.9 |
| C-C | C[C](C)C1CCCC1(Cl)CF + [CH2]OCCC(=O)c1ccc[nH]1 | 81.4 |
| C-C | [CH2]OCC(C)(C)C1CCCC1(Cl)CF + [CH2]C(=O)c1ccc[nH]1 | 83.6 |
| C-C | CC(C)(COCCC(=O)c1ccc[nH]1)C1CCC[C]1Cl + [CH2]F | 83.7 |
| C-C | [CH3] (methyl radical) + C[C](COCCC(=O)c1ccc[nH]1)C1CCCC1(Cl)CF | 84.3 |
| C-O | [CH2]C(C)(C)C1CCCC1(Cl)CF + [O]CCC(=O)c1ccc[nH]1 | 88.0 |
| C-O | CC(C)(C[O])C1CCCC1(Cl)CF + [CH2]CC(=O)c1ccc[nH]1 | 88.5 |
| C-C | [CH2]COCC(C)(C)C1CCCC1(Cl)CF + O=[C]c1ccc[nH]1 | 88.7 |
| C-H | CC(C)(COCCC(=O)c1ccc[nH]1)[C]1CCCC1(Cl)CF + [H] (hydrogen atom) | 92.5 |
| C-H | CC(C)(CO[CH]CC(=O)c1ccc[nH]1)C1CCCC1(Cl)CF + [H] (hydrogen atom) | 95.1 |
| C-H | CC(C)([CH]OCCC(=O)c1ccc[nH]1)C1CCCC1(Cl)CF + [H] (hydrogen atom) | 95.8 |
| C-H | CC(C)(COCCC(=O)c1ccc[nH]1)C1[CH]CCC1(Cl)CF + [H] (hydrogen atom) | 96.4 |
| C-H | CC(C)(COCCC(=O)c1ccc[nH]1)C1C[CH]CC1(Cl)CF + [H] (hydrogen atom) | 96.7 |
| C-H | CC(C)(COCCC(=O)c1ccc[nH]1)C1CC[CH]C1(Cl)CF + [H] (hydrogen atom) | 96.8 |
| C-H | CC(C)(COC[CH]C(=O)c1ccc[nH]1)C1CCCC1(Cl)CF + [H] (hydrogen atom) | 96.8 |
| C-H | CC(C)(COCCC(=O)c1ccc[nH]1)C1CCCC1(Cl)[CH]F + [H] (hydrogen atom) | 98.6 |
| C-H | [CH2]C(C)(COCCC(=O)c1ccc[nH]1)C1CCCC1(Cl)CF + [H] (hydrogen atom) | 100.3 |
| N-H | CC(C)(COCCC(=O)C1=CC=C[N]1)C1CCCC1(Cl)CF + [H] (hydrogen atom) | 102.7 |
| C-F | [CH2]C1(Cl)CCCC1C(C)(C)COCCC(=O)c1ccc[nH]1 + [F] (fluorine atom) | 111.6 |
| C-C | CC(C)(COCC[C]=O)C1CCCC1(Cl)CF + [c]1ccc[nH]1 | 112.8 |
| C-H | CC(C)(COCCC(=O)c1[c]cc[nH]1)C1CCCC1(Cl)CF + [H] (hydrogen atom) | 119.4 |
| C-H | CC(C)(COCCC(=O)c1cc[c][nH]1)C1CCCC1(Cl)CF + [H] (hydrogen atom) | 119.5 |
| C-H | CC(C)(COCCC(=O)c1c[c]c[nH]1)C1CCCC1(Cl)CF + [H] (hydrogen atom) | 119.9 |

**O=[N+]([O-])Cc1ccc(Cl)cc1**

| bond | radicals formed | bond dissociation enthalpy (kcal/mol) |
| --- | --- | --- |
| C-N | O=[N+][O-] + [CH2]c1ccc(Cl)cc1 | 47.7 |
| C-H | O=[N+]([O-])[CH]c1ccc(Cl)cc1 + [H] (hydrogen atom) | 87.7 |
| C-Cl | O=[N+]([O-])Cc1cc[c]cc1 + [Cl] (chlorine atom) | 96.8 |
| C-C | [CH2][N+](=O)[O-] + Clc1cc[c]cc1 | 102.7 |
| C-H | O=[N+]([O-])Cc1[c]cc(Cl)cc1 + [H] (hydrogen atom) | 113.7 |
| C-H | O=[N+]([O-])Cc1c[c]c(Cl)cc1 + [H] (hydrogen atom) | 114.9 |

**CC(=O)C1CCC(C2CCC2)C1=O**

| bond | radicals formed | bond dissociation enthalpy (kcal/mol) |
| --- | --- | --- |
| C-C | C[C]=O (acetyl radical) + O=C1[CH]CCC1C1CCC1 | 75.8 |
| C-C | CC(=O)C1CC[CH]C1=O + [CH]1CCC1 | 81.6 |
| C-H | CC(=O)C1CC[C](C2CCC2)C1=O + [H] (hydrogen atom) | 85.8 |
| C-C | [CH3] (methyl radical) + O=[C]C1CCC(C2CCC2)C1=O | 87.4 |
| C-H | CC(=O)[C]1CCC(C2CCC2)C1=O + [H] (hydrogen atom) | 88.1 |
| C-H | [CH2]C(=O)C1CCC(C2CCC2)C1=O + [H] (hydrogen atom) | 96.4 |
| C-H | CC(=O)C1CCC([C]2CCC2)C1=O + [H] (hydrogen atom) | 97.7 |
| C-H | CC(=O)C1C[CH]C(C2CCC2)C1=O + [H] (hydrogen atom) | 98.7 |
| C-H | CC(=O)C1[CH]CC(C2CCC2)C1=O + [H] (hydrogen atom) | 99.5 |
| C-H | CC(=O)C1CCC(C2[CH]CC2)C1=O + [H] (hydrogen atom) | 99.9 |
| C-H | CC(=O)C1CCC(C2C[CH]C2)C1=O + [H] (hydrogen atom) | 100.2 |

**CS(=O)c1cccc(C=COc2ccccc2)c1**

| bond | radicals formed | bond dissociation enthalpy (kcal/mol) |
| --- | --- | --- |
| C-S | [CH3] (methyl radical) + O=[S]c1cccc(C=COc2ccccc2)c1 | 51.3 |
| C-S | C[S]=O + [c]1cccc(C=COc2ccccc2)c1 | 66.4 |
| C-O | CS(=O)c1cccc(C=C[O])c1 + [c]1ccccc1 (phenyl radical) | 72.0 |
| C-O | [CH]=Cc1cccc(S(C)=O)c1 + [O]c1ccccc1 (phenoxy radical) | 80.3 |
| C-H | [CH2]S(=O)c1cccc(C=COc2ccccc2)c1 + [H] (hydrogen atom) | 102.2 |
| C-H | CS(=O)c1cccc([C]=COc2ccccc2)c1 + [H] (hydrogen atom) | 108.4 |
| C-H | CS(=O)c1cccc(C=[C]Oc2ccccc2)c1 + [H] (hydrogen atom) | 108.4 |
| C-H | CS(=O)c1[c]c(C=COc2ccccc2)ccc1 + [H] (hydrogen atom) | 112.2 |
| C-H | CS(=O)c1c[c]cc(C=COc2ccccc2)c1 + [H] (hydrogen atom) | 112.5 |
| C-H | CS(=O)c1cccc(C=COc2c[c]ccc2)c1 + [H] (hydrogen atom) | 112.7 |
| C-H | CS(=O)c1cc[c]c(C=COc2ccccc2)c1 + [H] (hydrogen atom) | 113.1 |
| C-H | CS(=O)c1cccc(C=COc2[c]cccc2)c1 + [H] (hydrogen atom) | 113.2 |
| C-H | CS(=O)c1cccc(C=COc2cc[c]cc2)c1 + [H] (hydrogen atom) | 113.7 |
| C-H | CS(=O)c1[c]ccc(C=COc2ccccc2)c1 + [H] (hydrogen atom) | 113.8 |
| C-C | CS(=O)c1c[c]ccc1 + [CH]=COc1ccccc1 | 120.2 |

**FC(F)(F)C1CSCS1**

| bond | radicals formed | bond dissociation enthalpy (kcal/mol) |
| --- | --- | --- |
| C-H | FC(F)(F)C1CS[CH]S1 + [H] (hydrogen atom) | 88.2 |
| C-C | F[C](F)F + [CH]1CSCS1 | 89.0 |
| C-H | FC(F)(F)C1[CH]SCS1 + [H] (hydrogen atom) | 90.2 |
| C-H | FC(F)(F)[C]1CSCS1 + [H] (hydrogen atom) | 91.4 |
| C-F | [F] (fluorine atom) + F[C](F)C1CSCS1 | 125.9 |

**CC(=O)Nc1ccn(C(C)C)c1**

| bond | radicals formed | bond dissociation enthalpy (kcal/mol) |
| --- | --- | --- |
| C-N | CC(=O)NC1=C[N]C=C1 + C[CH]C (isopropyl radical) | 76.3 |
| C-N | C[C]=O (acetyl radical) + CC(C)n1ccc([NH])c1 | 81.5 |
| C-C | C[CH]n1ccc(NC(C)=O)c1 + [CH3] (methyl radical) | 82.6 |
| C-C | [CH3] (methyl radical) + CC(C)n1ccc(N[C]=O)c1 | 88.4 |
| N-H | CC(=O)[N]c1ccn(C(C)C)c1 + [H] (hydrogen atom) | 90.9 |
| C-H | C[C](C)n1ccc(NC(C)=O)c1 + [H] (hydrogen atom) | 91.8 |
| C-H | [CH2]C(=O)Nc1ccn(C(C)C)c1 + [H] (hydrogen atom) | 97.8 |
| C-H | [CH2]C(C)n1ccc(NC(C)=O)c1 + [H] (hydrogen atom) | 102.4 |
| C-N | CC([NH])=O + CC(C)n1c[c]cc1 | 115.8 |
| C-H | CC(=O)Nc1c[c]n(C(C)C)c1 + [H] (hydrogen atom) | 119.7 |
| C-H | CC(=O)Nc1[c]cn(C(C)C)c1 + [H] (hydrogen atom) | 119.8 |
| C-H | CC(=O)Nc1[c]n(C(C)C)cc1 + [H] (hydrogen atom) | 120.5 |

**C#Cc1[nH]nc(NS(=O)(=O)c2cncn2C)c1C(=O)O**

| bond | radicals formed | bond dissociation enthalpy (kcal/mol) |
| --- | --- | --- |
| N-S | C#Cc1[nH]nc([NH])c1C(=O)O + Cn1cncc1[S](=O)=O | 63.1 |
| C-N | C#Cc1[nH]nc(NS(=O)(=O)C2=CN=C[N]2)c1C(=O)O + [CH3] (methyl radical) | 84.4 |
| C-S | C#Cc1[nH]nc(N[S](=O)=O)c1C(=O)O + Cn1[c]cnc1 | 93.3 |
| N-H | C#CC1=C(C(=O)O)C(NS(=O)(=O)c2cncn2C)=N[N]1 + [H] (hydrogen atom) | 96.1 |
| C-H | C#Cc1[nH]nc(NS(=O)(=O)c2cncn2[CH2])c1C(=O)O + [H] (hydrogen atom) | 96.7 |
| N-H | C#Cc1[nH]nc([N]S(=O)(=O)c2cncn2C)c1C(=O)O + [H] (hydrogen atom) | 98.4 |
| C-O | C#Cc1[nH]nc(NS(=O)(=O)c2cncn2C)c1[C]=O + [OH] (hydroxyl radical) | 110.6 |
| C-N | C#Cc1[nH]n[c]c1C(=O)O + Cn1cncc1S([NH])(=O)=O | 111.8 |
| O-H | C#Cc1[nH]nc(NS(=O)(=O)c2cncn2C)c1C([O])=O + [H] (hydrogen atom) | 112.3 |
| C-C | C#Cc1[c]c(NS(=O)(=O)c2cncn2C)n[nH]1 + O=[C]O | 117.3 |
| C-H | C#Cc1[nH]nc(NS(=O)(=O)c2cn[c]n2C)c1C(=O)O + [H] (hydrogen atom) | 117.3 |
| C-H | C#Cc1[nH]nc(NS(=O)(=O)c2[c]ncn2C)c1C(=O)O + [H] (hydrogen atom) | 117.7 |
| C-H | [C]#Cc1[nH]nc(NS(=O)(=O)c2cncn2C)c1C(=O)O + [H] (hydrogen atom) | 131.0 |
| C-C | [C]#C + Cn1cncc1S(=O)(=O)Nc1n[nH][c]c1C(=O)O | 146.2 |

**CSC1CNC(C(F)F)(N(C)C)C(OC(F)(F)F)(C(F)(F)F)C1**

| bond | radicals formed | bond dissociation enthalpy (kcal/mol) |
| --- | --- | --- |
| C-N | CSC1CN[C](C(F)F)C(OC(F)(F)F)(C(F)(F)F)C1 + C[N]C | 60.1 |
| C-C | CSC1CN[C](N(C)C)C(OC(F)(F)F)(C(F)(F)F)C1 + F[CH]F | 72.8 |
| C-S | C[S] + CN(C)C1(C(F)F)NC[CH]CC1(OC(F)(F)F)C(F)(F)F | 73.3 |
| C-S | [CH3] (methyl radical) + CN(C)C1(C(F)F)NCC([S])CC1(OC(F)(F)F)C(F)(F)F | 74.0 |
| C-N | C[N]C1(C(F)F)NCC(SC)CC1(OC(F)(F)F)C(F)(F)F + [CH3] (methyl radical) | 76.8 |
| C-H | CSC1[CH]NC(C(F)F)(N(C)C)C(OC(F)(F)F)(C(F)(F)F)C1 + [H] (hydrogen atom) | 91.2 |
| C-H | [CH2]N(C)C1(C(F)F)NCC(SC)CC1(OC(F)(F)F)C(F)(F)F + [H] (hydrogen atom) | 91.7 |
| C-H | [CH2]SC1CNC(C(F)F)(N(C)C)C(OC(F)(F)F)(C(F)(F)F)C1 + [H] (hydrogen atom) | 93.9 |
| C-H | CS[C]1CNC(C(F)F)(N(C)C)C(OC(F)(F)F)(C(F)(F)F)C1 + [H] (hydrogen atom) | 94.6 |
| N-H | CSC1C[N]C(C(F)F)(N(C)C)C(OC(F)(F)F)(C(F)(F)F)C1 + [H] (hydrogen atom) | 96.6 |
| C-H | CSC1[CH]C(OC(F)(F)F)(C(F)(F)F)C(C(F)F)(N(C)C)NC1 + [H] (hydrogen atom) | 98.7 |
| C-H | CSC1CNC([C](F)F)(N(C)C)C(OC(F)(F)F)(C(F)(F)F)C1 + [H] (hydrogen atom) | 100.1 |
| C-F | CSC1CNC([CH]F)(N(C)C)C(OC(F)(F)F)(C(F)(F)F)C1 + [F] (fluorine atom) | 118.0 |
| C-F | CSC1CNC(C(F)F)(N(C)C)C(OC(F)(F)F)([C](F)F)C1 + [F] (fluorine atom) | 123.1 |
| C-F | CSC1CNC(C(F)F)(N(C)C)C(O[C](F)F)(C(F)(F)F)C1 + [F] (fluorine atom) | 126.9 |